Bond strengths (calculated, isolated molecules, 298.15 K, ±1.9 kJ/mol):

**N#CCC1COC1=O**

| bond | radicals formed | bond dissociation enthalpy (kJ/mol) |
| --- | --- | --- |
| C-C | [C]#N + [CH2]C1COC1=O | 495.6 |
| C-H | N#CCC1[CH]OC1=O + [H] | 426.3 |
| C-H | N#CC[C]1COC1=O + [H] | 412.2 |
| C-H | N#C[CH]C1COC1=O + [H] | 389.7 |
| C-C | [CH2]C#N + O=C1[CH]CO1 | 339.7 |

**NC(=O)C1COC1=O**

| bond | radicals formed | bond dissociation enthalpy (kJ/mol) |
| --- | --- | --- |
| N-H | [NH]C(=O)C1COC1=O + [H] | 482.8 |
| C-N | [NH2] + O=[C]C1COC1=O | 432.9 |
| C-H | NC(=O)C1[CH]OC1=O + [H] | 431.7 |
| C-H | NC(=O)[C]1COC1=O + [H] | 402.1 |
| C-C | N[C]=O + O=C1[CH]CO1 | 367.1 |